Calculated deprotonation enthalpies of CC(=O)c1ccc2cccnc2c1 (gas phase, 298.15 K, ±0.6 kcal/mol)

ion formed,atom,deprotonation enthalpy (kcal/mol)
[CH2-]C(=O)c1ccc2cccnc2c1,C,359.8